## Computed reaction energies (gas phase, 298.15 K, ±0.6 to 1.2 kcal/mol)

reaction: heat of reaction (kcal/mol)
- CCOC1CCCCC(CCc2nncc3cc(NC)ccc23)N1 + ClCl → CCOC1CC(Cl)CCC(CCc2nncc3cc(NC)ccc23)N1 + Cl: -29.7
- CCOC1CCCCC(CCc2nncc3cc(NC)ccc23)N1 + ClCl → CCOC1CCCCC(C(Cl)Cc2nncc3cc(NC)ccc23)N1 + Cl: -29.7
- CCOC1CCCCC1 + C → CC + COC1CCCCC1: 5.8
- CCOC1CCCCC1 + ClCl → CC(Cl)OC1CCCCC1 + Cl: -35.2
- CCOC1CCCCC1C(=O)OC + C → CC + COC(=O)C1CCCCC1OC: 6.0
- CCOC1CCCCC1C(=O)OC + O → CCOC1CCCCC1C(=O)O + CO: 5.1